# Calculated proton affinities of CN(C)N1CCC(F)C1 (isolated molecules, 298.15 K, from a machine-learned potential, ±0.02 eV)

{"ion_formed": "CN(C)[NH+]1CCC(F)C1", "atom": "N", "proton_affinity_ev": 9.861}
{"ion_formed": "C[NH+](C)N1CCC(F)C1", "atom": "N", "proton_affinity_ev": 9.811}